Enthalpies of isomers, calculated (gas phase, 298.15 K, ±0.013 eV):

**C14H23BrO3S**

isomer: ΔH relative to the lowest isomer listed (eV)
- CCO/C=C/[C@]1(Br)C[C@H](C(C)=O)[C@@H](OCC)[C@H]1SC: 0.099
- CCO/C=C/[C@]1(Br)C[C@H](C(C)=O)[C@H](OCC)[C@H]1SC: 0.013
- CCO/C=C/[C@]1(Br)C[C@H](C(C)=O)[C@H](OCC)[C@@H]1SC: 0.108
- CCO/C=C/[C@]1(Br)C[C@H](C(C)=O)[C@@H](OCC)[C@@H]1SC: 0.000

**C14H23N5O3**

- O/N=C/[C@]12CCCCCC[C@H]1C[C@@H](Cc1nnon1)NCO2: 0.000
- O/N=C\[C@]12CCCCCC[C@H]1C[C@H](Cc1nnon1)NCO2: 0.322
- O/N=C/[C@]12CCCCCC[C@@H]1C[C@@H](Cc1nnon1)NCO2: 0.172
- O/N=C/[C@]12CCCCCC[C@H]1C[C@H](Cc1nnon1)NCO2: 0.047